**Calculated vibrations of Cc1c(C#N)cc2cccc(NN)c2c1/N=C/c1cn[nH]n1, C15H13N7 (isolated molecules, harmonic)**

Frequencies (harmonic, cm-1): 28, 35, 39, 59, 99, 104, 110, 121, 142, 155, 189, 212, 227, 280, 295, 323, 337, 349, 374, 396, 425, 433, 454, 474, 490, 518, 567, 583, 608, 614, 634, 640, 657, 690, 709, 723, 727, 766, 800, 818, 831, 871, 883, 890, 911, 940, 980, 988, 996, 1010, 1029, 1040, 1058, 1085, 1108, 1152, 1168, 1183, 1218, 1226, 1239, 1244, 1267, 1317, 1323, 1326, 1350, 1384, 1390, 1400, 1425, 1430, 1453, 1473, 1499, 1502, 1504, 1518, 1556, 1566, 1618, 1639, 1661, 1689, 1699, 2276, 3044, 3083, 3113, 3142, 3186, 3197, 3202, 3215, 3285, 3439, 3549, 3584, 3674
Zero-point energy: 707 kJ/mol
Entropy at 298.15 K (vibrations below 60 cm^-1 counted as 60): 587.7 J/(mol K)
Rotational constants (GHz): 0.371, 0.209, 0.139